Vibrations, calculated (gas phase, harmonic):

CC(=O)NC[C@@H]1NC[C@H](CF)[C@H]1Br, C8H14BrFN2O:

Frequencies (harmonic, cm-1): 20, 40, 55, 73, 81, 104, 134, 163, 199, 204, 263, 284, 329, 391, 396, 436, 458, 592, 600, 626, 641, 686, 764, 786, 844, 900, 918, 948, 976, 981, 1017, 1060, 1068, 1089, 1113, 1143, 1160, 1165, 1181, 1201, 1224, 1265, 1278, 1287, 1314, 1332, 1348, 1357, 1390, 1406, 1413, 1416, 1426, 1471, 1479, 1496, 1512, 1516, 1535, 1559, 1737, 2997, 3034, 3044, 3059, 3062, 3068, 3078, 3115, 3116, 3122, 3141, 3155, 3526, 3661
Zero-point energy: 6.139 eV
Entropy at 298.15 K (vibrations below 60 cm^-1 counted as 60): 508.6 J/(mol K)
Rotational constants (GHz): 0.733, 0.391, 0.329

CC(=O)NC[C@@H]1SCCN[C@@H]2N[C@@H](C(F)(F)F)C[C@@]21N(C)C, C13H23F3N4OS:

Frequencies (harmonic, cm-1): 25, 34, 42, 50, 63, 70, 82, 103, 103, 141, 167, 183, 207, 221, 235, 244, 259, 266, 280, 301, 306, 315, 344, 364, 380, 406, 420, 435, 453, 460, 484, 503, 509, 543, 560, 607, 614, 619, 627, 655, 685, 703, 722, 740, 756, 832, 846, 872, 892, 911, 937, 956, 1001, 1004, 1013, 1024, 1054, 1058, 1073, 1078, 1082, 1098, 1124, 1134, 1146, 1150, 1166, 1181, 1190, 1204, 1206, 1234, 1242, 1256, 1258, 1275, 1283, 1310, 1315, 1321, 1326, 1331, 1339, 1356, 1370, 1380, 1397, 1408, 1418, 1439, 1447, 1452, 1472, 1478, 1480, 1489, 1494, 1496, 1507, 1513, 1522, 1531, 1534, 1550, 1555, 1737, 2976, 2976, 2993, 3046, 3047, 3048, 3058, 3062, 3067, 3067, 3070, 3072, 3082, 3108, 3132, 3141, 3144, 3147, 3153, 3163, 3571, 3582, 3653
Zero-point energy: 10.253 eV
Entropy at 298.15 K (vibrations below 60 cm^-1 counted as 60): 653.3 J/(mol K)
Rotational constants (GHz): 0.395, 0.174, 0.163

CC(=O)NC[C@@H]1SCCN[C@@H]2N[C@@H](C(F)(F)F)C[C@]21N(C)C, C13H23F3N4OS:

Frequencies (harmonic, cm-1): 14, 38, 44, 47, 54, 64, 78, 110, 118, 154, 156, 180, 192, 208, 212, 247, 256, 266, 270, 295, 298, 342, 352, 355, 367, 413, 426, 458, 463, 476, 487, 496, 506, 528, 592, 597, 628, 640, 657, 661, 693, 704, 726, 772, 803, 833, 849, 868, 885, 947, 960, 983, 1004, 1007, 1018, 1028, 1044, 1061, 1066, 1080, 1093, 1103, 1131, 1137, 1139, 1142, 1157, 1178, 1179, 1208, 1213, 1220, 1230, 1249, 1270, 1271, 1284, 1306, 1313, 1318, 1326, 1327, 1342, 1346, 1364, 1396, 1402, 1408, 1410, 1446, 1451, 1456, 1478, 1480, 1483, 1494, 1496, 1496, 1502, 1511, 1513, 1525, 1537, 1538, 1548, 1738, 2973, 2987, 2994, 3012, 3042, 3050, 3051, 3058, 3070, 3073, 3078, 3094, 3097, 3108, 3114, 3143, 3148, 3154, 3163, 3172, 3497, 3517, 3644
Zero-point energy: 10.258 eV
Entropy at 298.15 K (vibrations below 60 cm^-1 counted as 60): 653.7 J/(mol K)
Rotational constants (GHz): 0.372, 0.175, 0.156